# Dissociation curves of COCC=N and phenol (Oc1ccccc1), O···H, computed (gas phase, molecules kept rigid in the shapes that they have in contact, zero with the same shapes far apart, ±0.4 kJ/mol)

| distance (Å) | energy (kJ/mol) |
| --- | --- |
| 1.42 | -8 |
| 1.62 | -29 |
| 1.82 | -33 |
| 2.02 | -31 |
| 2.22 | -27 |
| 2.52 | -20 |
| 2.82 | -14 |
| 3.32 | -8 |
| 3.82 | -5 |
| 4.82 | -2 |
| 5.82 | -1 |
| 7.82 | 0 |